**Calculated tautomers (gas phase, 298.15 K, from a machine-learned potential, ±3 kJ/mol)**

| tautomer A | tautomer B | ΔH (A to B) (kJ/mol) | ΔG (A to B) (kJ/mol) |
| --- | --- | --- | --- |
| CC(O)=NC1NC1Oc1ccccc1 | CC(=O)NC1NC1Oc1ccccc1 | -33.6 | -38.8 |
| C=C(O)NC1NC1Oc1ccccc1 | CC(=O)NC1NC1Oc1ccccc1 | -102.1 | -105.7 |